Interaction energies of CC(C)C1CC1 and methanethiol, CS, C···S (computed, isolated molecules, molecules kept rigid in the shapes that they have in contact, zero with the same shapes far apart, machine-learned potential, ±0.4 kJ/mol):

distance (Å)  energy (kJ/mol)
3.54          -6.4
3.74          -10.5
3.94          -11.4
4.14          -10.9
4.34          -9.6
4.64          -7.5
4.94          -5.6
5.44          -3.4
5.94          -2.1
6.94          -0.8
7.94          -0.4
9.94          -0.1